Distorted molecules, computed positions (Å) and forces (eV/Å, ±0.009). Atoms in the order of the SMILES, hydrogens last

# CC(=O)C[C@@H]1N[C@H]1[C@H]1CO1

Energy above the relaxed shape: 2.37 eV

atom  x (Å)  y (Å)  z (Å)  Fx (eV/Å)  Fy (eV/Å)  Fz (eV/Å)
C1    1.35   -2.58  -1.12  0.02       0.01       -0.02
C2    1.09   -1.92  0.20   -0.08      -0.01      -0.01
O3    1.98   -1.55  0.94   0.05       0.03       0.04
C4    -0.37  -1.72  0.59   -0.02      -0.06      -0.04
C5    -0.82  -0.31  0.29   0.12       -0.22      0.08
N6    -0.21  0.35   -0.88  -0.03      0.12       0.04
C7    0.06   0.87   0.46   -0.56      -1.12      0.49
C8    -0.55  2.17   0.86   0.71       -4.60      3.22
C9    -0.53  3.01   -0.17  -0.79      11.53      3.03
O10   -1.74  2.53   0.15   -2.44      -2.46      -0.62
H11   2.42   -2.60  -1.32  -0.01      -0.01      -0.01
H12   0.96   -3.60  -1.11  -0.01      -0.01      0.00
H13   0.83   -2.02  -1.90  0.01       0.00       0.00
H14   -0.46  -1.91  1.66   0.00       0.01       -0.02
H15   -1.00  -2.42  0.05   0.01       -0.01      0.01
H16   -1.87  -0.12  0.44   0.01       0.01       0.01
H17   -0.92  0.94   -1.31  -0.01      -0.09      -0.07
H18   1.07   0.70   0.81   0.03       0.08       0.02
H19   -0.59  2.36   1.92   0.37       0.49       -0.25
H20   -0.59  4.32   0.35   0.72       -3.05      -1.57
H21   -0.09  3.20   -1.03  1.88       -0.62      -4.31

# O[C@H]1C=C[C@@H](c2ccccc2)C=C1

Energy above the relaxed shape: 0.25 eV

atom  x (Å)  y (Å)  z (Å)  Fx (eV/Å)  Fy (eV/Å)  Fz (eV/Å)
O1    -1.48  -0.05  3.54   -1.45      0.36       0.09
C2    -2.08  0.26   2.28   0.11       1.00       -0.58
C3    -1.45  1.49   1.63   -0.53      -1.22      1.15
C4    -0.95  1.49   0.42   0.95       0.36       -1.21
C5    -0.92  0.31   -0.51  -0.42      0.08       -0.22
C6    0.49   0.00   -1.00  -1.26      0.41       -0.33
C7    1.50   -0.30  -0.11  -0.66      0.04       2.02
C8    2.75   -0.58  -0.56  1.27       -0.13      0.48
C9    3.03   -0.58  -1.92  1.71       -0.48      -0.49
C10   2.06   -0.31  -2.85  -1.95      0.60       0.46
C11   0.75   0.00   -2.35  1.18       -0.34      -1.18
C12   -1.55  -0.89  0.12   0.74       -1.02      -1.46
C13   -2.04  -0.91  1.34   -0.92      -0.56      1.86
H14   -0.59  -0.27  3.37   1.52       -0.38      -0.25
H15   -3.11  0.53   2.54   0.02       -0.26      -0.03
H16   -1.38  2.36   2.25   -0.04      0.48       0.32
H17   -0.45  2.40   0.05   -0.19      -0.18      -0.01
H18   -1.54  0.53   -1.39  0.34       0.12       0.14
H19   1.23   -0.28  0.98   0.48       -0.06      -1.12
H20   3.56   -0.77  0.15   -0.40      0.01       -0.35
H21   4.05   -0.80  -2.28  -0.68      0.14       0.34
H22   2.23   -0.30  -3.91  0.17       -0.06      0.04
H23   -0.03  0.23   -3.07  -0.08      0.01       0.10
H24   -1.53  -1.82  -0.48  -0.08      0.80       0.52
H25   -2.46  -1.83  1.76   0.19       0.29       -0.30